Reaction enthalpies from bond strengths, computed (gas phase, 298.15 K, bond dissociation enthalpies in kcal/mol, from a machine-learned potential, ±0.5 kcal/mol):

CC(C)CC(C)C1CC1 + methane, C -> CCC(C)C + ethylcyclopropane, CCC1CC1: ΔH 4.5 kcal/mol
  broken: C-C in CC(C)CC(C)C1CC1 85.9, C-H in methane, C 104.7
  formed: C-C in CCC(C)C 89.2, C-H in ethylcyclopropane, CCC1CC1 96.9

CC(C)CC(C)N(C)C + ammonia, N -> CN(C)N + CCCC(C)C: ΔH 23.7 kcal/mol
  broken: N-C in CC(C)CC(C)N(C)C 77.1, N-H in ammonia, N 107.2
  formed: N-N in CN(C)N 62.4, C-H in CCCC(C)C 98.2

CC(C)CC(C)O + hydrogen bromide, Br -> CC(O)Br + isobutane, CC(C)C: ΔH 1.6 kcal/mol
  broken: C-C in CC(C)CC(C)O 86.0, Br-H in hydrogen bromide, Br 87.2
  formed: C-Br in CC(O)Br 69.8, C-H in isobutane, CC(C)C 101.8